**Calculated geometry and vibrations (gas phase, Å, at the energy minimum)**

O=CCOC(=O)/C=C/C(=O)O, C6H6O5:

Vibrational wavenumbers, cm⁻¹: 32, 49, 87, 106, 139, 152, 163, 257, 300, 314, 375, 528, 585, 620, 676, 686, 756, 784, 812, 873, 912, 924, 982, 1010, 1100, 1118, 1157, 1216, 1279, 1303, 1334, 1392, 1399, 1408, 1460, 1714, 1788, 1804, 1809, 2941, 3064, 3123, 3216, 3219, 3774
Zero-point energy: 3.270 eV
Entropy at 298.15 K (vibrations below 60 cm^-1 counted as 60): 439.5 J/(mol K)
Rotational constants (GHz): 3.113, 0.433, 0.426

17
O=CCOC(=O)/C=C/C(=O)O
H 0.8475 2.3111 2.6918
C -0.9747 -0.9797 -1.4012
H 3.3024 2.0222 2.0609
C -0.8249 -0.4842 -0.1730
O 0.1428 0.9581 1.3737
O -2.7082 -2.5223 -0.8301
C -1.9733 -2.0435 -1.6540
H -1.4188 -0.8463 0.6534
C 2.5037 1.3036 1.8062
C 0.1706 0.5807 0.0788
H 1.1529 2.7323 0.9939
H -0.3780 -0.6194 -2.2263
O -1.9656 -2.4227 -2.9455
O 2.7327 0.1377 1.6293
C 1.1263 1.9154 1.7163
O 0.8987 1.0711 -0.7439
H -2.6340 -3.1142 -3.0305

O=CCOC(=O)/C=C\C(=O)O, C6H6O5:

Vibrational wavenumbers, cm⁻¹: 27, 62, 80, 109, 144, 209, 259, 279, 338, 347, 394, 590, 596, 624, 714, 774, 794, 801, 847, 868, 874, 879, 966, 1028, 1095, 1116, 1221, 1261, 1306, 1332, 1391, 1404, 1437, 1458, 1467, 1682, 1749, 1799, 1804, 2954, 3070, 3132, 3192, 3208, 3429
Zero-point energy: 3.292 eV
Entropy at 298.15 K (vibrations below 60 cm^-1 counted as 60): 428.3 J/(mol K)
Rotational constants (GHz): 2.849, 0.539, 0.511

17
O=CCOC(=O)/C=C\C(=O)O
H 0.6003 -0.9522 -1.7923
C -2.0705 -0.0941 1.3926
O -2.1840 1.8590 0.0137
C 1.4049 0.2411 0.4472
O 1.3878 -1.0743 -2.3621
C -0.0083 -0.1589 0.3239
H -2.4282 -0.0491 2.4194
H 1.6357 0.7418 1.3765
O -0.6711 0.1311 1.4492
H 3.3716 0.4414 -0.1522
C 2.4764 -0.5802 -1.7907
C 2.3985 0.0654 -0.4369
O 3.5546 -0.6322 -2.3272
C -2.7646 0.9665 0.5694
H -3.8616 0.8616 0.5199
O -0.5441 -0.6909 -0.6262
H -2.2975 -1.0759 0.9759

O=CCOC(=O)/C=C/C1CCC1, C9H12O3:

Vibrational wavenumbers, cm⁻¹: 28, 50, 72, 85, 107, 142, 158, 177, 274, 299, 313, 382, 385, 510, 622, 678, 716, 752, 787, 799, 815, 873, 876, 912, 940, 952, 953, 992, 1013, 1043, 1096, 1107, 1123, 1178, 1208, 1217, 1248, 1259, 1260, 1270, 1285, 1301, 1309, 1330, 1389, 1401, 1410, 1458, 1482, 1492, 1517, 1707, 1785, 1806, 2931, 3059, 3060, 3060, 3068, 3071, 3116, 3120, 3125, 3138, 3147, 3199
Zero-point energy: 5.358 eV
Entropy at 298.15 K (vibrations below 60 cm^-1 counted as 60): 464.7 J/(mol K)
Rotational constants (GHz): 2.965, 0.328, 0.317

24
O=CCOC(=O)/C=C/C1CCC1
C -0.2865 -0.7328 0.2328
H -1.1646 4.6790 -0.4961
H -0.9813 -1.0160 1.0110
C -0.1857 0.5221 -0.2133
C 0.5693 -1.7915 -0.3282
H -1.6582 1.3513 1.0780
C -1.4084 3.7709 0.0486
C 2.4922 -3.9773 0.4436
O 0.2851 -2.9888 0.2424
H -2.1763 3.9941 0.7876
H -0.0209 3.1123 1.7269
O 2.8327 -3.1405 1.2358
H 3.1748 -4.7850 0.1234
H 1.2367 -4.0437 -1.2702
H -2.8183 2.2718 -0.9208
H 0.6383 -4.9698 0.1214
C -1.7690 2.5117 -0.7670
O 1.4031 -1.6592 -1.1878
H -1.2539 2.5017 -1.7276
H 0.6663 3.0761 0.0911
C -0.2486 2.9680 0.6737
H 0.5415 0.7236 -0.9948
C 1.1217 -4.0427 -0.1852
C -0.9900 1.6647 0.2748

O=CCOC(=O)/C=C\C1CCC1, C9H12O3:

Vibrational wavenumbers, cm⁻¹: 21, 26, 42, 73, 100, 162, 180, 207, 253, 312, 353, 381, 446, 489, 609, 641, 703, 715, 755, 796, 816, 841, 908, 930, 941, 954, 989, 1020, 1041, 1062, 1068, 1100, 1112, 1155, 1207, 1217, 1237, 1258, 1270, 1270, 1290, 1293, 1296, 1346, 1358, 1414, 1456, 1470, 1483, 1492, 1517, 1691, 1775, 1792, 2950, 3053, 3056, 3074, 3084, 3117, 3124, 3124, 3135, 3148, 3150, 3203
Zero-point energy: 5.366 eV
Entropy at 298.15 K (vibrations below 60 cm^-1 counted as 60): 464.3 J/(mol K)
Rotational constants (GHz): 2.346, 0.368, 0.340

24
O=CCOC(=O)/C=C\C1CCC1
C -1.2736 2.3703 -2.7988
H -0.1821 0.0145 3.3172
C 1.3902 0.0894 0.4916
C 1.1626 0.8952 -0.5553
H -1.0551 3.2035 -3.4620
C 0.5087 -0.6555 2.8111
H 0.2311 -2.9192 0.7052
H 2.4207 0.0204 0.8304
C 0.4280 -0.7312 1.2636
C 0.7342 -2.2480 1.3966
H 1.5270 -0.4306 3.1313
O -1.2127 0.6218 -0.8945
H -2.0258 2.6661 -2.0702
C -1.8091 1.2143 -3.6151
O -0.0395 2.0489 -2.1639
H 1.8091 -2.4283 1.3557
H -0.5908 -0.5797 0.9224
H -0.8281 -2.3816 2.9183
C -0.1539 1.1320 -1.1721
H 1.9807 1.4365 -1.0076
C 0.2384 -2.1736 2.8555
H -1.1560 0.3267 -3.6761
H 0.7621 -2.7640 3.6028
O -2.8662 1.2720 -4.1864